Electron affinities of radicals (computed, isolated molecules, 298.15 K, from a machine-learned potential, ±0.5 kcal/mol)

{"radical": "C#CCCC(=O)N[O]", "anion": "C#CCCC(=O)N[O-]", "electron_affinity_kcal_per_mol": 42.0}
{"radical": "C#CC[CH]C(=O)NO", "anion": "C#CC[CH-]C(=O)NO", "electron_affinity_kcal_per_mol": 48.9}
{"radical": "C#CCCC(=O)[N]O", "anion": "C#CCCC(=O)[N-]O", "electron_affinity_kcal_per_mol": 59.9}
{"radical": "[C]#CCCC(=O)NO", "anion": "[C-]#CCCC(=O)NO", "electron_affinity_kcal_per_mol": 84.2}